Computed positions (Å) and forces (eV/Å, ±0.009), distorted molecules. Atoms in the order of the SMILES, hydrogens last

C=C[C@@H]1C=C[C@H](CC(=O)O)C=C1

Energy above the relaxed shape: 0.388 eV

24
positions, forces
C 1.130 0.537 3.785 0.082 0.183 1.472
C 0.880 0.511 2.509 -0.753 -0.859 -1.784
C 0.253 -0.678 1.771 0.537 0.905 1.310
C 1.234 -1.192 0.818 -0.846 -0.170 -3.662
C 0.977 -1.187 -0.536 0.915 -0.182 2.228
C -0.257 -0.677 -1.147 -1.226 -1.648 -2.133
C 0.044 0.420 -2.181 -0.414 0.624 1.327
C -1.140 0.805 -3.019 -1.531 -0.922 -0.657
O -2.184 0.168 -3.190 2.021 1.128 0.523
O -0.913 1.971 -3.663 0.405 -0.361 0.534
C -1.280 -0.288 -0.155 0.346 0.181 -0.528
C -1.014 -0.252 1.132 -0.801 0.069 1.286
H 0.870 -0.265 4.441 -0.108 -0.567 0.180
H 1.540 1.390 4.270 0.357 0.565 0.153
H 1.101 1.331 1.857 0.207 0.494 -0.153
H 0.062 -1.433 2.536 -0.190 -0.097 0.041
H 2.154 -1.600 1.133 0.804 -0.308 0.569
H 1.697 -1.600 -1.220 0.336 -0.068 -0.061
H -0.728 -1.529 -1.784 0.726 1.077 0.913
H 0.854 0.148 -2.832 0.335 -0.282 -0.426
H 0.394 1.311 -1.630 -0.170 -0.170 -0.352
H -1.683 2.100 -4.206 -0.619 0.243 -0.502
H -2.247 -0.038 -0.527 -0.517 0.275 -0.172
H -1.789 0.082 1.822 0.105 -0.114 -0.104

NC(=O)C[C@H](O)[C@H](O)Cc1ccccc1

Energy above the relaxed shape: 0.387 eV

30
positions, forces
N 2.198 2.873 -0.925 0.006 -0.017 -0.042
C 1.387 3.115 0.131 -0.003 0.019 0.044
O 1.815 3.225 1.274 -0.011 -0.007 -0.023
C -0.088 3.222 -0.164 0.009 0.012 -0.006
C -0.834 2.100 0.562 -0.023 -0.003 -0.007
O -0.723 2.225 1.963 -0.004 0.002 -0.003
C -0.342 0.724 0.124 0.002 -0.005 0.010
O -0.344 0.710 -1.300 0.004 0.002 -0.012
C -1.217 -0.386 0.697 0.014 0.007 -0.020
C -0.719 -1.742 0.280 0.003 0.003 0.011
C -1.260 -2.395 -0.827 -0.357 0.286 -0.171
C -0.751 -3.620 -1.252 -1.757 1.635 -0.601
C 0.267 -4.113 -0.538 2.542 -6.027 -2.020
C 0.852 -3.567 0.538 0.343 1.687 1.719
C 0.345 -2.344 0.957 0.110 0.283 0.354
H 3.162 2.667 -0.731 0.001 0.001 0.003
H 1.800 2.547 -1.786 0.005 0.007 0.019
H -0.439 4.176 0.228 0.003 -0.012 -0.004
H -0.293 3.172 -1.230 -0.003 0.001 0.009
H -1.895 2.178 0.313 0.015 0.002 0.008
H 0.169 2.557 2.143 0.002 -0.002 0.002
H 0.683 0.592 0.495 -0.005 -0.001 0.001
H -0.214 -0.201 -1.582 -0.004 0.000 0.007
H -2.238 -0.235 0.341 -0.010 0.002 0.003
H -1.217 -0.287 1.781 -0.002 -0.002 0.010
H -2.094 -1.946 -1.353 -0.016 0.053 0.030
H -1.187 -4.114 -2.110 0.170 -0.101 0.100
H 0.699 -5.161 -0.895 -0.914 2.215 0.754
H 1.671 -4.023 1.078 -0.096 -0.100 -0.186
H 0.768 -1.851 1.823 -0.023 0.055 0.008

NC(=O)CCCC(F)(F)F

Energy above the relaxed shape: 3.683 eV

18
positions, forces
N 2.457 1.239 -0.302 -1.384 -7.240 -2.943
C 1.071 1.416 -0.470 0.748 -0.386 0.387
O 0.525 2.419 -0.019 0.053 -1.292 -0.884
C 0.333 0.205 -1.303 1.660 -0.624 5.417
C -1.115 0.135 -0.932 -0.115 -2.832 3.117
C -1.300 -0.170 0.657 -6.086 -2.564 -3.043
C -0.916 -1.384 1.347 4.816 -4.614 -7.188
F -1.259 -1.754 2.474 -0.878 0.166 2.567
F -1.214 -2.532 0.418 0.040 2.029 1.970
F 0.600 -1.488 1.237 -2.925 0.545 1.020
H 2.997 1.773 0.265 1.316 2.100 2.053
H 2.859 0.086 -0.357 -1.772 4.872 0.159
H 0.504 0.376 -2.276 0.546 0.545 -3.598
H 0.842 -0.792 -0.966 -0.763 1.869 -0.820
H -1.599 -0.826 -1.283 0.267 1.679 -0.672
H -1.616 1.078 -1.018 -0.532 0.126 -0.635
H -2.494 -0.142 0.868 2.490 0.001 -0.628
H -0.969 0.485 1.264 2.518 5.617 3.723

NCC/C(Cl)=N\O

Energy above the relaxed shape: 1.787 eV

14
positions, forces
N 0.653 1.764 -0.501 1.410 -2.295 -1.679
C 1.180 0.833 0.550 -1.704 -1.506 -0.471
C 0.418 -0.728 0.483 5.040 2.992 -4.294
C -0.966 -0.687 0.592 1.937 0.026 2.173
Cl -1.684 -0.342 2.076 -0.497 0.163 1.305
N -1.709 -0.860 -0.340 -5.978 -0.421 -4.231
O -1.187 -0.980 -1.604 3.360 0.442 1.172
H -0.350 1.790 -0.366 -0.103 0.097 -0.180
H 0.801 1.260 -1.492 -0.525 1.489 2.902
H 0.825 1.199 1.557 0.998 -0.097 -1.023
H 2.298 0.609 0.449 -1.715 0.682 0.278
H 0.771 -1.155 -0.558 -1.057 0.837 1.936
H 1.034 -1.178 1.147 0.952 -1.909 2.664
H -1.833 -1.230 -2.215 -2.121 -0.498 -0.552

Nc1ccc(NC(=S)N[N+](=O)[O-])cc1

Energy above the relaxed shape: 0.274 eV

22
positions, forces
N -0.770 3.927 -1.459 0.652 0.631 1.207
C -0.486 2.649 -0.992 0.124 0.548 1.685
C -0.685 1.537 -1.771 -0.160 -1.042 -0.956
C -0.408 0.246 -1.324 0.084 1.047 -0.342
C 0.103 0.063 -0.055 -0.093 -1.012 -0.050
N 0.431 -1.273 0.296 -0.534 0.111 1.849
C 0.223 -1.882 1.484 0.233 1.592 -0.080
S -0.354 -1.229 2.891 -0.254 0.010 -0.094
N 0.711 -3.167 1.614 -0.235 -1.996 0.871
N 0.894 -4.099 0.594 0.381 1.248 -0.183
O 1.064 -3.688 -0.535 -0.048 0.390 -0.830
O 0.963 -5.236 0.929 -0.133 -1.657 0.814
C 0.300 1.137 0.778 0.245 2.186 0.493
C 0.010 2.455 0.324 -0.258 -2.226 -1.155
H -0.895 4.636 -0.727 0.056 -0.664 -0.719
H -1.443 3.989 -2.179 -0.567 0.030 -0.548
H -1.066 1.646 -2.779 -0.014 0.094 0.004
H -0.534 -0.577 -2.003 -0.126 -0.281 -0.028
H 0.796 -1.879 -0.389 0.401 -0.524 -1.111
H 0.442 -3.681 2.481 0.301 0.873 -0.972
H 0.715 1.044 1.784 -0.262 -0.231 -0.470
H 0.134 3.264 0.986 0.206 0.874 0.615

C#C[C@H]1CNC1=O

Energy above the relaxed shape: 0.458 eV

12
positions, forces
C -1.087 -2.463 0.449 3.942 7.436 -3.756
C -0.554 -1.435 -0.058 -2.120 -4.167 2.229
C 0.067 -0.252 -0.615 0.607 -0.299 0.668
C -0.555 1.096 -0.225 2.138 1.080 -1.742
N 0.758 1.474 0.396 -1.212 -0.100 -0.579
C 1.349 0.289 0.157 0.435 -1.303 0.076
O 2.408 -0.193 0.463 -0.304 0.325 -0.241
H -1.531 -3.231 0.870 -1.819 -3.271 1.719
H 0.275 -0.433 -1.665 -0.037 0.401 -0.165
H -0.806 1.713 -1.090 -0.003 0.034 0.149
H -1.336 1.068 0.443 -1.665 -0.257 1.515
H 1.080 2.285 0.888 0.038 0.122 0.129

COC/C=C/C=C\CC(=O)O

Energy above the relaxed shape: 0.310 eV

23
positions, forces
C -0.078 -3.387 -0.247 -0.014 -0.022 -0.003
O 1.299 -3.363 0.067 0.019 0.012 -0.001
C 1.886 -2.103 -0.199 0.011 0.005 -0.032
C 1.416 -1.038 0.740 0.006 0.000 0.005
C 0.818 0.094 0.347 -0.034 -0.018 -0.022
C 0.371 1.116 1.277 0.000 0.009 -0.154
C -0.210 2.279 0.944 -0.376 0.176 1.162
C -0.555 2.762 -0.400 3.482 -2.290 -3.236
C -1.826 2.222 -0.924 -0.992 0.086 0.343
O -2.011 1.304 -1.679 0.270 0.148 0.068
O -2.834 2.910 -0.350 -0.526 -0.089 -0.143
H -0.649 -2.701 0.382 -0.009 0.013 0.009
H -0.423 -4.403 -0.078 0.003 0.015 -0.004
H -0.244 -3.116 -1.294 0.005 -0.008 -0.001
H 2.960 -2.255 -0.090 -0.017 -0.005 -0.002
H 1.683 -1.801 -1.235 0.002 -0.003 0.024
H 1.576 -1.225 1.797 -0.004 -0.004 0.015
H 0.637 0.248 -0.711 0.004 0.009 0.002
H 0.517 0.901 2.330 0.028 0.054 -0.028
H -0.539 2.944 1.731 0.101 -0.106 0.256
H 0.262 2.337 -1.161 -1.597 0.888 1.500
H -0.478 3.811 -0.519 -0.318 1.081 0.217
H -3.653 2.502 -0.660 -0.046 0.049 0.024

NC[C@H]1CCC=C[C@H]1C(F)(F)F

Energy above the relaxed shape: 5.125 eV

24
positions, forces
N -2.639 -0.428 -1.170 15.437 11.070 5.817
C -1.395 -1.311 -0.640 -0.469 9.359 -2.579
C -0.593 -0.406 0.329 1.564 -2.751 -5.476
C 0.607 -1.225 0.690 3.574 -2.571 1.897
C 1.408 -0.448 1.852 -1.554 -8.533 2.475
C 1.575 0.870 1.615 1.460 4.732 1.370
C 0.887 1.499 0.709 -1.562 1.777 -1.954
C -0.203 0.929 -0.235 4.645 0.876 -0.084
C 0.444 1.035 -1.659 2.341 -1.615 0.546
F -0.443 0.658 -2.502 -1.872 0.184 -2.275
F 1.503 0.123 -1.937 -1.098 1.300 1.252
F 0.967 2.233 -2.035 -0.950 -0.762 0.835
H -3.186 -0.985 -1.322 -14.198 -13.224 -4.410
H -2.423 0.215 -1.904 0.143 -0.417 -0.288
H -1.693 -2.114 -0.240 -3.085 -5.681 3.732
H -0.807 -1.670 -1.407 1.522 -0.095 -2.034
H -1.212 -0.080 1.044 -2.088 0.233 3.532
H 0.302 -2.358 1.067 0.597 2.980 -0.674
H 1.524 -1.494 -0.098 -3.068 1.143 1.205
H 0.758 -0.687 2.812 1.284 0.776 -1.393
H 2.369 -1.019 2.059 -0.965 0.742 -0.253
H 2.188 1.495 2.328 -0.396 -0.807 -1.034
H 1.075 2.545 0.576 -0.051 0.519 -0.031
H -0.994 1.619 -0.234 -1.209 0.766 -0.179